Weakest bonds of unstable molecules (calculated, isolated molecules, 298.15 K, ±0.02 eV):

| molecule | weakest bond | bond dissociation enthalpy (eV) |
| --- | --- | --- |
| OOCF | O-O | 1.841 |
| CC#CCCO[N+](=O)[O-] | N-O | 1.769 |
| CC(=O)OOC(=O)CCl | O-O | 1.502 |
| O=C(O)CC=CO[N+](=O)[O-] | N-O | 0.582 |
| C=C(C)COO | O-O | 1.921 |
| C=C(C)COOC | O-O | 1.667 |
| O=[N+]([O-])OCCc1ccc(F)cc1 | N-O | 1.796 |